One bond to hydrogen stretched or pressed: calculated positions (nm) and forces (kJ/mol/nm, ±9); atoms in the order of the SMILES, hydrogens last

molecule                     bond     relaxed length (nm)  length (nm)  force on H, away from its neighbour (kJ/mol/nm)  energy above the relaxed shape (kJ/mol)
CS(=O)(=O)C1=CCC[C@H]1C(F)F  C10–H22  0.1087               0.0957       6297                                             36.1
N#CCNC(=O)C[N+](=O)[O-]      C7–H14   0.1083               0.1407       -4651                                            101.5

CS(=O)(=O)C1=CCC[C@H]1C(F)F

C1: at (-0.1598, 0.0291, -0.2421); force (8, 7, -10)
S2: at (-0.1875, -0.0359, -0.0803); force (-42, 18, 25)
O3: at (-0.3044, 0.0273, -0.0268); force (11, -7, -8)
O4: at (-0.1798, -0.1790, -0.0896); force (42, -26, 11)
C5: at (-0.0484, 0.0186, 0.0102); force (22, 18, 8)
C6: at (-0.0555, 0.1110, 0.1062); force (2, -11, -28)
C7: at (0.0783, 0.1330, 0.1705); force (-1, -16, -3)
C8: at (0.1758, 0.0614, 0.0750); force (0, -11, -36)
C9: at (0.0902, -0.0400, -0.0041); force (33, 77, 35)
C10: at (0.0985, -0.1796, 0.0544); force (3902, 4008, 2389)
F11: at (0.0770, -0.1748, 0.1888); force (-3, 34, 109)
F12: at (0.2248, -0.2275, 0.0367); force (98, -16, -20)
H13: at (-0.2421, -0.0072, -0.3032); force (-2, 3, 7)
H14: at (-0.1602, 0.1376, -0.2373); force (-4, 0, -2)
H15: at (-0.0654, -0.0088, -0.2804); force (4, 0, -3)
H16: at (-0.1471, 0.1605, 0.1350); force (0, -1, 5)
H17: at (0.1013, 0.2387, 0.1822); force (2, 20, 1)
H18: at (0.0787, 0.0883, 0.2700); force (-3, -4, 11)
H19: at (0.2581, 0.0128, 0.1267); force (-2, 2, 4)
H20: at (0.2179, 0.1334, 0.0051); force (-1, 3, 9)
H21: at (0.1218, -0.0485, -0.1082); force (5, 3, 0)
H22: at (0.0363, -0.2415, 0.0163); force (-4070, -4101, -2504)

N#CCNC(=O)C[N+](=O)[O-]

N1: at (0.0331, -0.1973, 0.3217); force (-27, 37, -33)
C2: at (-0.0246, -0.1205, 0.2573); force (28, -38, 31)
C3: at (-0.0989, -0.0252, 0.1734); force (0, -7, 27)
N4: at (-0.0489, -0.0207, 0.0382); force (-15, -40, -52)
C5: at (0.0445, 0.0709, 0.0041); force (116, 312, -90)
O6: at (0.0864, 0.1569, 0.0786); force (-27, -46, 82)
C7: at (0.1019, 0.0625, -0.1371); force (1090, 3627, -1092)
N8: at (0.0067, 0.0111, -0.2397); force (61, 370, -184)
O9: at (-0.0317, -0.1048, -0.2270); force (36, -37, 74)
O10: at (-0.0260, 0.0864, -0.3292); force (-58, -101, -3)
H11: at (-0.2040, -0.0531, 0.1731); force (3, 0, -10)
H12: at (-0.0889, 0.0742, 0.2164); force (2, 9, -3)
H13: at (-0.0681, -0.0963, -0.0257); force (-7, 4, 9)
H14: at (0.1413, 0.1917, -0.1766); force (-1290, -4268, 1322)
H15: at (0.1864, -0.0060, -0.1368); force (89, 178, -78)